Calculated proton affinities (gas phase, 298.15 K, ±2 kJ/mol)

**O=Cc1cc(F)ccn1**

| ion formed | atom | proton affinity (kJ/mol) |
| --- | --- | --- |
| O=Cc1cc(F)cc[nH+]1 | N | 895.1 |
| [OH+]=Cc1cc(F)ccn1 | O | 819.3 |

**O=Cc1cc(S)ccn1**

| ion formed | atom | proton affinity (kJ/mol) |
| --- | --- | --- |
| O=Cc1cc(S)cc[nH+]1 | N | 922.5 |
| [OH+]=Cc1cc(S)ccn1 | O | 839.7 |
| O=Cc1cc([SH2+])ccn1 | S | 734.1 |

**O=[N+]([O-])c1ccncc1**

| ion formed | atom | proton affinity (kJ/mol) |
| --- | --- | --- |
| O=[N+]([O-])c1cc[nH+]cc1 | N | 874.1 |

**OCc1cc(F)ccn1**

| ion formed | atom | proton affinity (kJ/mol) |
| --- | --- | --- |
| OCc1cc(F)cc[nH+]1 | N | 937.0 |